Enthalpies of homolysis, computed (isolated molecules, 298.15 K, from a machine-learned potential, ±0.6 kcal/mol):

CCc1cc2ccc(S(C)(=O)=O)cc2o1

bond	radicals formed	enthalpy of homolysis (kcal/mol)
C-C	methyl radical, [CH3] + [CH2]c1cc2ccc(S(C)(=O)=O)cc2o1	75.3
C-C	ethyl radical, [CH2]C + CS(=O)(=O)c1ccc2c[c]oc2c1	113.1
C-S	CCc1cc2cc[c]cc2o1 + C[S](=O)=O	84.2
C-S	CCc1cc2ccc([S](=O)=O)cc2o1 + methyl radical, [CH3]	71.6
C-H	[CH2]Cc1cc2ccc(S(C)(=O)=O)cc2o1 + hydrogen atom, [H]	102.3
C-H	C[CH]c1cc2ccc(S(C)(=O)=O)cc2o1 + hydrogen atom, [H]	84.8
C-H	CCc1[c]c2ccc(S(C)(=O)=O)cc2o1 + hydrogen atom, [H]	120.4
C-H	CCc1cc2[c]cc(S(C)(=O)=O)cc2o1 + hydrogen atom, [H]	113.8
C-H	CCc1cc2c[c]c(S(C)(=O)=O)cc2o1 + hydrogen atom, [H]	114.8
C-H	[CH2]S(=O)(=O)c1ccc2cc(CC)oc2c1 + hydrogen atom, [H]	104.1
C-H	CCc1cc2ccc(S(C)(=O)=O)[c]c2o1 + hydrogen atom, [H]	116.8

CSC(OC(=O)c1nsnc1Cl)[Si](C)(C)CC=NO

bond	radicals formed	enthalpy of homolysis (kcal/mol)
C-S	methyl radical, [CH3] + C[Si](C)(CC=NO)C([S])OC(=O)c1nsnc1Cl	71.5
C-S	C[S] + C[Si](C)([CH]OC(=O)c1nsnc1Cl)CC=NO	70.7
C-O	CS[CH][Si](C)(C)CC=NO + [O]C(=O)c1nsnc1Cl	80.0
C-O	CSC([O])[Si](C)(C)CC=NO + O=[C]c1nsnc1Cl	88.9
C-C	CSC(O[C]=O)[Si](C)(C)CC=NO + Clc1[c]nsn1	104.4
C-Cl	CSC(OC(=O)c1[c]nsn1)[Si](C)(C)CC=NO + chlorine atom, [Cl]	94.4
C-Si	CS[CH]OC(=O)c1nsnc1Cl + C[Si](C)CC=NO	86.9
C-Si	CSC(OC(=O)c1nsnc1Cl)[Si](C)CC=NO + methyl radical, [CH3]	93.6
C-Si	CSC(OC(=O)c1nsnc1Cl)[Si](C)C + [CH2]C=NO	81.5
C-C	[CH2][Si](C)(C)C(OC(=O)c1nsnc1Cl)SC + [CH]=NO	99.3
N-O	CSC(OC(=O)c1nsnc1Cl)[Si](C)(C)CC=[N] + hydroxyl radical, [OH]	64.1
C-H	[CH2]SC(OC(=O)c1nsnc1Cl)[Si](C)(C)CC=NO + hydrogen atom, [H]	95.0
C-H	CS[C](OC(=O)c1nsnc1Cl)[Si](C)(C)CC=NO + hydrogen atom, [H]	93.2
C-H	[CH2][Si](C)(CC=NO)C(OC(=O)c1nsnc1Cl)SC + hydrogen atom, [H]	101.6
C-H	CSC(OC(=O)c1nsnc1Cl)[Si](C)(C)[CH]C=NO + hydrogen atom, [H]	87.8
C-H	CSC(OC(=O)c1nsnc1Cl)[Si](C)(C)C[C]=NO + hydrogen atom, [H]	105.0
O-H	CSC(OC(=O)c1nsnc1Cl)[Si](C)(C)CC=N[O] + hydrogen atom, [H]	85.8

CC(=O)N(C)Cc1cccs1

bond	radicals formed	enthalpy of homolysis (kcal/mol)
C-C	methyl radical, [CH3] + CN([C]=O)Cc1cccs1	86.5
C-N	acetyl radical, C[C]=O + C[N]Cc1cccs1	91.6
C-N	CC(=O)[N]Cc1cccs1 + methyl radical, [CH3]	90.4
C-N	C[N]C(C)=O + [CH2]c1cccs1	75.1
C-C	[CH2]N(C)C(C)=O + [c]1cccs1	99.9
C-H	[CH2]C(=O)N(C)Cc1cccs1 + hydrogen atom, [H]	99.0
C-H	[CH2]N(Cc1cccs1)C(C)=O + hydrogen atom, [H]	92.5
C-H	CC(=O)N(C)[CH]c1cccs1 + hydrogen atom, [H]	84.3
C-H	CC(=O)N(C)Cc1[c]ccs1 + hydrogen atom, [H]	115.1
C-H	CC(=O)N(C)Cc1c[c]cs1 + hydrogen atom, [H]	115.3
C-H	CC(=O)N(C)Cc1cc[c]s1 + hydrogen atom, [H]	117.3